Calculated proton affinities (gas phase, 298.15 K, machine-learned potential, ±0.5 kcal/mol)

NCCCCCCO:

ion formed: atom; proton affinity (kcal/mol)
[NH3+]CCCCCCO: N; 230.7

C=CC(N=C=O)c1ccccc1:

C=CC([NH+]=C=O)c1ccccc1: N; 193.8
C=CC(N=C=[OH+])c1ccccc1: O; 177.8

CC(=O)CC(=O)OC(C)CF:

CC(=O)CC(=[OH+])OC(C)CF: O; 211.6

NCC1CC(O)CCC1=O:

[NH3+]CC1CC(O)CCC1=O: N; 231.6
NCC1CC(O)CCC1=[OH+]: O; 205.3

NC(=O)CNS(=O)(=O)c1ccccc1:

NC(=[OH+])CNS(=O)(=O)c1ccccc1: O; 215.8

C#CC1CCCC(C(=O)OC)C1:

C#CC1CCCC(C(=[OH+])OC)C1: O; 205.6